Computed electron affinities of radicals (gas phase, 298.15 K, ±2 kJ/mol)

radical,anion,electron affinity (kJ/mol)
[CH2]S(=O)(=O)c1ccco1,[CH2-]S(=O)(=O)c1ccco1,234.0
[CH2]S(=O)c1ccco1,[CH2-]S(=O)c1ccco1,197.0